Conformers, computed (isolated molecules, atoms numbered as in the SMILES, hydrogens last, from a machine-learned potential, ±0.004 eV)

**C1C[C@@H]2SC[C@H]3CCSCC[C@@]32C1**

{"conformer": "1", "shape": "differs in other angles", "delta_e_ev": 0.000}
{"conformer": "2", "shape": "differs in other angles", "delta_e_ev": 0.046}
{"conformer": "3", "shape": "differs in other angles", "delta_e_ev": 0.308}

**C1C[C@@H]2SC[C@H]3CCSCC[C@]32C1**

{"conformer": "1", "shape": "differs in other angles", "delta_e_ev": 0.000}
{"conformer": "2", "shape": "differs in other angles", "delta_e_ev": 0.009}
{"conformer": "3", "shape": "differs in other angles", "delta_e_ev": 0.030}
{"conformer": "4", "shape": "differs in other angles", "delta_e_ev": 0.141}
{"conformer": "5", "shape": "differs in other angles", "delta_e_ev": 0.154}

**C1C[C@@H]2[C@@H]3CCNC[C@@H]3CS[C@@H]2C1**

{"conformer": "1", "shape": "C2 on C3 axial; C5 on C4 equatorial; C8 on C9 axial; C13 on C12 equatorial; C3 on C4 axial; C10 on C9 equatorial", "delta_e_ev": 0.000}
{"conformer": "2", "shape": "differs in other angles", "delta_e_ev": 0.065}
{"conformer": "3", "shape": "differs in other angles", "delta_e_ev": 0.073}
{"conformer": "4", "shape": "differs in other angles", "delta_e_ev": 0.092}
{"conformer": "5", "shape": "differs in other angles", "delta_e_ev": 0.219}

**C1C[C@@H]2[C@@H]3CCNC[C@@H]3CS[C@H]2C1**

{"conformer": "1", "shape": "differs in other angles", "delta_e_ev": 0.000}
{"conformer": "2", "shape": "differs in other angles", "delta_e_ev": 0.008}
{"conformer": "3", "shape": "differs in other angles", "delta_e_ev": 0.134}
{"conformer": "4", "shape": "differs in other angles", "delta_e_ev": 0.135}

**C1C[C@@H]2[C@@H]3CCNC[C@H]3CS[C@@H]2C1**

{"conformer": "1", "shape": "C2 on C3 axial; C5 on C4 equatorial; C8 on C9 equatorial; C13 on C12 equatorial; C3 on C4 equatorial; C10 on C9 equatorial", "delta_e_ev": 0.000}
{"conformer": "2", "shape": "C2 on C3 axial; C5 on C4 equatorial; C8 on C9 equatorial; C13 on C12 equatorial; C3 on C4 equatorial; C10 on C9 equatorial", "delta_e_ev": 0.021}
{"conformer": "3", "shape": "differs in other angles", "delta_e_ev": 0.298}

**C1C[C@@H]2SC[C@@H]3COC[C@@H]3[C@@H]2CN1**

{"conformer": "1", "shape": "S4 on C3 axial; C10 on C11 equatorial; C2 on C3 equatorial; C7 on C6 axial; C9 on C10 equatorial; C12 on C11 axial", "delta_e_ev": 0.000}
{"conformer": "2", "shape": "differs in other angles", "delta_e_ev": 0.230}
{"conformer": "3", "shape": "differs in other angles", "delta_e_ev": 0.288}